## Bond strengths, computed (gas phase, 298.15 K, ±2 kJ/mol)

### NCc1cc2ccc(C=O)cc2o1

bond	radicals formed	bond dissociation enthalpy (kJ/mol)
C-N	[NH2] + [CH2]c1cc2ccc(C=O)cc2o1	292
C-C	[CH2]N + O=Cc1ccc2c[c]oc2c1	441
C-C	NCc1cc2cc[c]cc2o1 + [CH]=O	419
N-H	[NH]Cc1cc2ccc(C=O)cc2o1 + [H]	422
C-H	N[CH]c1cc2ccc(C=O)cc2o1 + [H]	330
C-H	NCc1[c]c2ccc(C=O)cc2o1 + [H]	503
C-H	NCc1cc2[c]cc(C=O)cc2o1 + [H]	475
C-H	NCc1cc2c[c]c(C=O)cc2o1 + [H]	476
C-H	NCc1cc2ccc([C]=O)cc2o1 + [H]	381
C-H	NCc1cc2ccc(C=O)[c]c2o1 + [H]	484

### NCc1cc2ccc(Cc3ccccc3)cc2o1

bond	radicals formed	bond dissociation enthalpy (kJ/mol)
C-N	[NH2] + [CH2]c1cc2ccc(Cc3ccccc3)cc2o1	292
C-C	[CH2]N + [c]1cc2ccc(Cc3ccccc3)cc2o1	439
C-C	NCc1cc2cc[c]cc2o1 + [CH2]c1ccccc1	380
C-C	[CH2]c1ccc2cc(CN)oc2c1 + [c]1ccccc1	375
N-H	[NH]Cc1cc2ccc(Cc3ccccc3)cc2o1 + [H]	424
C-H	N[CH]c1cc2ccc(Cc3ccccc3)cc2o1 + [H]	334
C-H	NCc1[c]c2ccc(Cc3ccccc3)cc2o1 + [H]	502
C-H	NCc1cc2[c]cc(Cc3ccccc3)cc2o1 + [H]	474
C-H	NCc1cc2c[c]c(Cc3ccccc3)cc2o1 + [H]	474
C-H	NCc1cc2ccc([CH]c3ccccc3)cc2o1 + [H]	346
C-H	NCc1cc2ccc(Cc3[c]cccc3)cc2o1 + [H]	471
C-H	NCc1cc2ccc(Cc3c[c]ccc3)cc2o1 + [H]	471
C-H	NCc1cc2ccc(Cc3cc[c]cc3)cc2o1 + [H]	472
C-H	NCc1cc2ccc(Cc3ccccc3)[c]c2o1 + [H]	481

### NCc1cc2ccc(F)cc2o1

bond	radicals formed	bond dissociation enthalpy (kJ/mol)
C-N	[NH2] + [CH2]c1cc2ccc(F)cc2o1	292
C-C	[CH2]N + Fc1ccc2c[c]oc2c1	441
C-F	NCc1cc2cc[c]cc2o1 + [F]	528
N-H	[NH]Cc1cc2ccc(F)cc2o1 + [H]	422
C-H	N[CH]c1cc2ccc(F)cc2o1 + [H]	333
C-H	NCc1[c]c2ccc(F)cc2o1 + [H]	503
C-H	NCc1cc2[c]cc(F)cc2o1 + [H]	476
C-H	NCc1cc2c[c]c(F)cc2o1 + [H]	484
C-H	NCc1cc2ccc(F)[c]c2o1 + [H]	492